Calculated forces (nN, ±0.014) and positions (pm), distorted molecules. Atoms in the order of the SMILES, hydrogens last

CO[C@](O)(CC(C)=O)Cc1ccc([N+](=O)[O-])cc1

Energy above the relaxed shape: 460 zJ

33
forces, positions
C -4.455 -4.439 -0.386 192.8 287.4 -142.9
O -0.188 0.365 1.257 168.1 216.7 -23.5
C -0.855 -1.876 -1.446 57.8 129.5 -18.0
O -0.582 2.560 2.729 -63.3 181.7 -66.7
C -6.125 1.457 -4.178 54.1 84.9 131.3
C -2.391 4.586 0.045 24.2 199.9 217.0
C 5.360 -2.830 -1.490 114.8 227.0 328.8
O 3.034 -3.103 0.159 -73.7 276.7 196.1
C 5.276 8.331 -1.816 81.1 6.1 -116.6
C -9.704 -1.909 -1.769 -3.4 -101.8 -104.8
C 4.901 -9.744 5.373 32.5 -213.7 -48.6
C 0.206 13.277 -5.198 -49.8 -339.1 -23.1
C -4.517 -0.925 -1.250 -174.8 -319.5 -63.6
N -6.002 10.900 -6.974 -272.2 -433.2 -41.5
O 3.450 -10.139 5.188 -231.0 -527.4 5.1
O 3.249 -0.805 1.671 -391.0 -414.4 -85.5
C -1.409 -0.898 0.862 -227.0 -204.3 -129.6
C 2.940 4.568 -0.975 -146.4 -98.3 -145.8
H 4.592 4.430 1.584 252.3 365.2 -126.4
H -2.286 0.807 -0.506 104.0 327.8 -182.4
H 1.643 -1.215 -1.575 226.9 221.5 -217.4
H 1.571 -2.004 -1.713 -103.5 243.8 3.1
H 4.360 -2.210 1.794 137.2 29.4 145.6
H 0.416 -0.345 -0.272 -35.0 21.5 142.1
H -0.204 -0.067 0.169 126.2 136.1 388.3
H -1.455 3.204 2.235 86.6 304.9 388.4
H -3.167 -0.406 0.349 224.6 245.7 293.3
H -0.170 -1.165 2.125 77.6 55.0 -220.3
H -0.002 -0.340 -0.056 185.7 -20.8 -100.9
H -2.609 0.375 -1.250 140.1 -223.8 -8.2
H 3.363 -7.367 4.276 -16.6 -416.7 23.2
H 1.297 -0.382 0.289 -333.8 -199.7 -156.2
H 0.466 -2.698 0.745 -181.5 1.9 -187.1

C=CC(=C)/C=C\C(N)=O

Energy above the relaxed shape: 89 zJ

18
forces, positions
C 0.011 0.040 0.030 87.6 -213.2 -138.0
C -0.047 -0.052 -0.053 145.3 -128.6 -51.8
C 0.019 0.009 0.081 95.5 5.7 -21.5
C -0.005 0.035 0.032 151.9 79.2 75.7
C -0.200 0.147 -0.335 -14.8 59.7 -103.6
C -3.813 2.442 -3.951 -129.8 111.2 -58.9
C -0.315 0.325 -0.160 -174.3 121.9 83.3
N 0.001 -0.002 -0.024 -164.8 9.2 158.8
O 0.066 -0.104 0.049 -222.9 225.4 125.2
H 0.013 -0.002 0.010 -2.2 -186.4 -192.1
H -0.006 -0.002 0.001 129.1 -311.3 -155.8
H -0.007 0.017 -0.008 234.5 -159.2 1.6
H 0.006 0.001 -0.007 234.1 39.8 134.0
H -0.001 -0.016 -0.009 117.3 179.2 97.9
H 0.008 -0.014 0.031 2.1 59.2 -210.8
H 4.246 -2.803 4.356 -212.4 165.7 -142.8
H 0.012 -0.036 -0.006 -107.9 -67.3 127.7
H 0.012 0.016 -0.034 -182.2 18.9 257.2

COC(=O)[C@H]1CC[C@H](Cc2ccccc2)C1=O

Energy above the relaxed shape: 296 zJ

33
forces, positions
C -1.667 -0.885 4.654 -292.7 -275.0 -302.6
O -0.420 -3.402 0.173 -240.4 -173.0 -212.3
C 0.640 0.155 -1.672 -197.5 -228.6 -94.3
O -0.824 0.949 -1.392 -202.4 -343.6 -57.0
C 0.833 1.455 6.085 -129.5 -121.7 -23.1
C -0.975 0.479 -2.008 -138.9 -132.3 136.1
C 2.892 -7.032 1.844 -22.4 -51.0 190.4
C -1.405 7.665 -3.756 93.5 -102.1 99.9
C -5.111 0.643 -8.162 223.8 -9.8 90.0
C 0.758 -4.286 -3.684 187.3 140.1 61.3
C -1.204 0.152 3.086 172.6 231.8 160.4
C 1.586 -2.197 0.220 128.5 364.7 134.4
C 1.863 -6.728 1.429 110.5 405.6 2.4
C -0.485 0.257 -1.176 130.1 309.1 -101.2
C -1.253 6.989 5.183 166.6 172.9 -76.3
C 2.010 -1.386 -0.776 20.2 -115.8 -39.9
O 0.160 0.513 0.860 74.8 -134.2 -146.5
H 1.531 -0.761 -0.543 -221.2 -351.0 -320.2
H -0.754 1.585 -2.614 -325.8 -227.5 -388.0
H 0.818 0.805 -0.857 -377.3 -326.3 -250.4
H -0.380 0.894 -0.548 -167.9 -25.6 -51.0
H 0.647 0.060 0.207 -143.2 -237.6 163.1
H -1.601 0.197 0.324 -228.8 -86.4 169.6
H -0.836 1.346 -1.794 2.1 -85.5 296.3
H -0.134 3.295 -0.286 -42.3 50.3 186.4
H 1.257 -4.285 1.555 118.7 -198.6 120.8
H -1.347 0.734 1.664 290.3 -49.4 6.7
H 4.207 -0.527 7.158 268.5 -18.9 176.4
H -0.229 2.050 -1.969 185.6 186.5 264.4
H -0.380 0.620 -0.144 123.1 429.9 219.7
H -1.259 4.600 -1.620 97.4 504.5 -12.6
H 0.591 -1.138 1.643 112.0 347.5 -205.2
H 0.476 -2.814 -3.088 182.0 106.2 -151.5